# Proton affinities (calculated, isolated molecules, 298.15 K, ±2 kJ/mol)

## CSCC=CCSC

ion formed	atom	proton affinity (kJ/mol)
CSCC=CC[SH+]C	S	849

## CSCC=CC[N+](=O)[O-]

ion formed	atom	proton affinity (kJ/mol)
C[SH+]CC=CC[N+](=O)[O-]	S	834

## N#CCC=CCC(F)(F)F

ion formed	atom	proton affinity (kJ/mol)
[NH+]#CCC=CCC(F)(F)F	N	783